Computed conformers (isolated molecules, atoms numbered as in the SMILES, hydrogens last, ±0.1 kcal/mol)

**C#Cc1oc(F)nc1O**

conformer: shape, ΔE (kcal/mol)
1: N7-C8-O9-H11 0°, 0.00
2: N7-C8-O9-H11 -180°, 0.95

**C#Cc1occ(SC)c1C(=O)OC**

1: C5-C6-S7-C8 -1°; C6-C9-C10-O11 2°; C9-C10-O12-C13 -180°, 0.00
2: C5-C6-S7-C8 114°; C6-C9-C10-O11 15°; C9-C10-O12-C13 -179°, 0.27
3: C5-C6-S7-C8 110°; C6-C9-C10-O11 -171°; C9-C10-O12-C13 -178°, 1.30
4: C5-C6-S7-C8 63°; C6-C9-C10-O11 158°; C9-C10-O12-C13 179°, 3.61

**C#Cc1ocnc1CN[C@@H]1CNC[C@@H](O)[C@@H]1C(C)=O**

1: N6-C7-C8-N9 -63°; C7-C8-N9-C10 173°; C8-N9-C10-C11 -158°; C13-C14-O15-H32 -60°; C14-C16-C17-C18 139°; N9 on C10 equatorial; O15 on C14 axial; C17 on C16 axial, 0.00
2: N6-C7-C8-N9 -67°; C7-C8-N9-C10 -58°; C8-N9-C10-C11 -67°; C13-C14-O15-H32 -58°; C14-C16-C17-C18 133°; N9 on C10 equatorial; O15 on C14 axial; C17 on C16 axial, 0.09
3: N6-C7-C8-N9 -83°; C7-C8-N9-C10 -78°; C8-N9-C10-C11 -133°; C13-C14-O15-H32 163°; C14-C16-C17-C18 129°; N9 on C10 equatorial; O15 on C14 axial; C17 on C16 axial, 0.11
4: N6-C7-C8-N9 51°; C7-C8-N9-C10 -165°; C8-N9-C10-C11 -65°; C13-C14-O15-H32 -60°; C14-C16-C17-C18 134°; N9 on C10 equatorial; O15 on C14 axial; C17 on C16 axial, 1.10
5: N6-C7-C8-N9 116°; C7-C8-N9-C10 -71°; C8-N9-C10-C11 -80°; C13-C14-O15-H32 -60°; C14-C16-C17-C18 92°; N9 on C10 equatorial; O15 on C14 axial; C17 on C16 axial, 1.39

**C#Cc1ocnc1CN[C@@H]1CNC[C@@H](O)[C@H]1C(C)=O**

1: N6-C7-C8-N9 96°; C7-C8-N9-C10 -71°; C8-N9-C10-C11 -103°; C13-C14-O15-H32 161°; C14-C16-C17-C18 -133°; N9 on C10 equatorial; O15 on C14 axial; C17 on C16 equatorial; hydrogen bond O15-H···O19 1.92 Å, 0.00
2: N6-C7-C8-N9 -57°; C7-C8-N9-C10 170°; C8-N9-C10-C11 -110°; C13-C14-O15-H32 41°; C14-C16-C17-C18 -60°; N9 on C10 equatorial; O15 on C14 axial; C17 on C16 equatorial; hydrogen bond O15-H···N12 2.29 Å, 2.79
3: N6-C7-C8-N9 -69°; C7-C8-N9-C10 69°; C8-N9-C10-C11 -112°; C13-C14-O15-H32 42°; C14-C16-C17-C18 -58°; N9 on C10 equatorial; O15 on C14 axial; C17 on C16 equatorial; hydrogen bond O15-H···N12 2.29 Å, 2.87
4: N6-C7-C8-N9 62°; C7-C8-N9-C10 179°; C8-N9-C10-C11 175°; C13-C14-O15-H32 67°; C14-C16-C17-C18 178°; N9 on C10 axial; O15 on C14 equatorial; C17 on C16 axial; hydrogen bond O15-H···O19 2.01 Å, 3.04